Conformers (computed, isolated molecules, atoms numbered as in the SMILES, hydrogens last, machine-learned potential, ±0.4 kJ/mol)

CC(=O)N[C@@H](CO)[C@@H]1CC[C@H](O)[C@@](NN)([N+](=O)[O-])C1:

conformer: shape | relative energy (kJ/mol)
- 1: C1-C2-N4-C5 177°; C2-N4-C5-C6 84°; N4-C5-C6-O7 -52°; C5-C6-O7-H27 -18°; N4-C5-C8-C9 -174°; hydrogen bond O7-H···O3 1.93 Å | 0.00
- 2: C1-C2-N4-C5 -176°; C2-N4-C5-C6 133°; N4-C5-C6-O7 61°; C5-C6-O7-H27 -177°; N4-C5-C8-C9 -177°; hydrogen bond N15-H···O18 2.25 Å | 1.24
- 3: C1-C2-N4-C5 171°; C2-N4-C5-C6 84°; N4-C5-C6-O7 65°; C5-C6-O7-H27 -69°; N4-C5-C8-C9 -171° | 1.40
- 4: C1-C2-N4-C5 -20°; C2-N4-C5-C6 125°; N4-C5-C6-O7 -55°; C5-C6-O7-H27 55°; N4-C5-C8-C9 -180°; C5 on C8 equatorial; O12 on C11 axial; N14 on C13 equatorial; N16 on C13 axial | 4.73
- 5: C1-C2-N4-C5 179°; C2-N4-C5-C6 83°; N4-C5-C6-O7 -48°; C5-C6-O7-H27 -26°; N4-C5-C8-C9 -174°; C5 on C8 equatorial; O12 on C11 axial; N14 on C13 equatorial; N16 on C13 axial; hydrogen bond O7-H···O3 1.97 Å | 5.55

N#CC(O)(C#N)Cc1cccs1:

- 1: C2-C3-O4-H13 71°; C2-C3-C7-C8 -64°; C3-C7-C8-C9 88° | 0.00
- 2: C2-C3-O4-H13 61°; C2-C3-C7-C8 -60°; C3-C7-C8-C9 84° | 1.84
- 3: C2-C3-O4-H13 -57°; C2-C3-C7-C8 -59°; C3-C7-C8-C9 91° | 3.65
- 4: C2-C3-O4-H13 -54°; C2-C3-C7-C8 -60°; C3-C7-C8-C9 83° | 9.69
- 5: C2-C3-O4-H13 -68°; C2-C3-C7-C8 178°; C3-C7-C8-C9 84° | 11.01

O=C(/C=C(/O)C(=O)O)Cc1ccc([N+](=O)[O-])cc1:

- 1: O1-C2-C3-C4 1°; C3-C4-O5-H20 -180°; C3-C4-C6-O7 180°; C4-C6-O8-H21 0°; O1-C2-C9-C10 104°; hydrogen bond O5-H···O7 1.85 Å; hydrogen bond O8-H···O1 1.53 Å | 0.00
- 2: O1-C2-C3-C4 1°; C3-C4-O5-H20 180°; C3-C4-C6-O7 180°; C4-C6-O8-H21 0°; O1-C2-C9-C10 110°; hydrogen bond O5-H···O7 1.85 Å; hydrogen bond O8-H···O1 1.53 Å | 0.06
- 3: O1-C2-C3-C4 3°; C3-C4-O5-H20 -179°; C3-C4-C6-O7 178°; C4-C6-O8-H21 0°; O1-C2-C9-C10 110°; hydrogen bond O5-H···O7 1.85 Å; hydrogen bond O8-H···O1 1.53 Å | 0.10
- 4: O1-C2-C3-C4 0°; C3-C4-O5-H20 -180°; C3-C4-C6-O7 -180°; C4-C6-O8-H21 -1°; O1-C2-C9-C10 1°; hydrogen bond O5-H···O7 1.85 Å; hydrogen bond O8-H···O1 1.53 Å | 2.20

O=C(/C=C(\O)C(=O)O)Cc1ccc([N+](=O)[O-])cc1:

- 1: O1-C2-C3-C4 0°; C3-C4-O5-H20 0°; C3-C4-C6-O7 -1°; C4-C6-O8-H21 0°; O1-C2-C9-C10 104°; hydrogen bond O5-H···O1 1.66 Å | 0.00
- 2: O1-C2-C3-C4 -1°; C3-C4-O5-H20 0°; C3-C4-C6-O7 0°; C4-C6-O8-H21 0°; O1-C2-C9-C10 -102°; hydrogen bond O5-H···O1 1.65 Å | 0.01
- 3: O1-C2-C3-C4 -1°; C3-C4-O5-H20 0°; C3-C4-C6-O7 -1°; C4-C6-O8-H21 0°; O1-C2-C9-C10 3°; hydrogen bond O5-H···O1 1.66 Å | 1.94
- 4: O1-C2-C3-C4 1°; C3-C4-O5-H20 0°; C3-C4-C6-O7 1°; C4-C6-O8-H21 180°; O1-C2-C9-C10 101°; hydrogen bond O5-H···O1 1.69 Å | 1.95
- 5: O1-C2-C3-C4 1°; C3-C4-O5-H20 0°; C3-C4-C6-O7 0°; C4-C6-O8-H21 0°; O1-C2-C9-C10 10°; hydrogen bond O5-H···O1 1.66 Å | 1.99

CC/C=N/CC(=O)O:

- 1: C1-C2-C3-N4 121°; C3-N4-C5-C6 140°; N4-C5-C6-O7 -166°; C5-C6-O8-H17 -3°; hydrogen bond O8-H···N4 1.96 Å | 0.00
- 2: C1-C2-C3-N4 118°; C3-N4-C5-C6 -141°; N4-C5-C6-O7 168°; C5-C6-O8-H17 3°; hydrogen bond O8-H···N4 1.96 Å | 0.10
- 3: C1-C2-C3-N4 -1°; C3-N4-C5-C6 -178°; N4-C5-C6-O7 179°; C5-C6-O8-H17 0°; hydrogen bond O8-H···N4 1.92 Å | 0.36
- 4: C1-C2-C3-N4 0°; C3-N4-C5-C6 116°; N4-C5-C6-O7 136°; C5-C6-O8-H17 -179° | 6.65

CC(=O)Nc1cccc(C(=O)N(C)c2cnc(C)nn2)n1:

- 1: C1-C2-N4-C5 177°; C2-N4-C5-C6 0°; C8-C9-C10-O11 -33°; C9-C10-N12-C13 162°; C10-N12-C14-C15 -43° | 0.00
- 2: C1-C2-N4-C5 179°; C2-N4-C5-C6 1°; C8-C9-C10-O11 38°; C9-C10-N12-C13 28°; C10-N12-C14-C15 26° | 3.56
- 3: C1-C2-N4-C5 -178°; C2-N4-C5-C6 0°; C8-C9-C10-O11 -38°; C9-C10-N12-C13 -27°; C10-N12-C14-C15 -23° | 3.58
- 4: C1-C2-N4-C5 179°; C2-N4-C5-C6 0°; C8-C9-C10-O11 -39°; C9-C10-N12-C13 -28°; C10-N12-C14-C15 -34° | 3.72